# Bond dissociation enthalpies, computed (gas phase, 298.15 K, some bonds left out, ±2 kJ/mol)

## CC(CF)OC(=O)CC(=O)O

bond	radicals formed	bond dissociation enthalpy (kJ/mol)
C-F	[CH2]C(C)OC(=O)CC(=O)O + fluorine atom, [F]	468
O-H	CC(CF)OC(=O)CC([O])=O + hydrogen atom, [H]	462
C-O	CC(CF)OC(=O)C[C]=O + hydroxyl radical, [OH]	456
C-H	[CH2]C(CF)OC(=O)CC(=O)O + hydrogen atom, [H]	432
C-O	CC([O])CF + O=[C]CC(=O)O	425
C-H	C[C](CF)OC(=O)CC(=O)O + hydrogen atom, [H]	418
C-H	CC([CH]F)OC(=O)CC(=O)O + hydrogen atom, [H]	417
C-H	CC(CF)OC(=O)[CH]C(=O)O + hydrogen atom, [H]	390
C-O	C[CH]CF + [O]C(=O)CC(=O)O	384
C-C	methyl radical, [CH3] + O=C(O)CC(=O)O[CH]CF	380
C-C	C[CH]OC(=O)CC(=O)O + [CH2]F	378
C-C	CC(CF)O[C]=O + [CH2]C(=O)O	366
C-C	[CH2]C(=O)OC(C)CF + O=[C]O	364

## C#C[SiH2]C

bond	radicals formed	bond dissociation enthalpy (kJ/mol)
C-H	[C]#C[SiH2]C + hydrogen atom, [H]	550
C-Si	[C]#C + C[SiH2]	541
C-H	C#C[SiH2][CH2] + hydrogen atom, [H]	426
Si-H	C#C[SiH]C + hydrogen atom, [H]	385
C-Si	C#C[SiH2] + methyl radical, [CH3]	375

## NC(=O)C1CCCC(F)N1

bond	radicals formed	bond dissociation enthalpy (kJ/mol)
C-F	NC(=O)C1CCC[CH]N1 + fluorine atom, [F]	480
N-H	[NH]C(=O)C1CCCC(F)N1 + hydrogen atom, [H]	472
C-H	NC(=O)C1CC[CH]C(F)N1 + hydrogen atom, [H]	422
C-N	amino radical, [NH2] + O=[C]C1CCCC(F)N1	420
C-H	NC(=O)C1[CH]CCC(F)N1 + hydrogen atom, [H]	419
C-H	NC(=O)C1C[CH]CC(F)N1 + hydrogen atom, [H]	418
C-H	NC(=O)C1CCC[C](F)N1 + hydrogen atom, [H]	409
N-H	NC(=O)C1CCCC(F)[N]1 + hydrogen atom, [H]	406
C-C	N[C]=O + FC1CCC[CH]N1	345

## C=Cc1ccccc1F

bond	radicals formed	bond dissociation enthalpy (kJ/mol)
C-F	C=Cc1[c]cccc1 + fluorine atom, [F]	525
C-C	vinyl radical, [CH]=C + Fc1[c]cccc1	493
C-H	C=Cc1ccc[c]c1F + hydrogen atom, [H]	482
C-H	C=Cc1c[c]ccc1F + hydrogen atom, [H]	475
C-H	C=Cc1cc[c]cc1F + hydrogen atom, [H]	474
C-H	C=Cc1[c]cccc1F + hydrogen atom, [H]	470
C-H	[CH]=Cc1ccccc1F + hydrogen atom, [H]	464
C-H	C=[C]c1ccccc1F + hydrogen atom, [H]	434

## COC(=O)c1cc(OC(C)=O)on1

bond	radicals formed	bond dissociation enthalpy (kJ/mol)
C-H	COC(=O)c1[c]c(OC(C)=O)on1 + hydrogen atom, [H]	517
C-C	CO[C]=O + CC(=O)Oc1c[c]no1	449
C-O	COC(=O)c1c[c]on1 + CC([O])=O	442
C-O	methoxy radical, C[O] + CC(=O)Oc1cc([C]=O)no1	422
C-H	[CH2]OC(=O)c1cc(OC(C)=O)on1 + hydrogen atom, [H]	417
C-H	[CH2]C(=O)Oc1cc(C(=O)OC)no1 + hydrogen atom, [H]	411
C-C	COC(=O)c1cc(O[C]=O)on1 + methyl radical, [CH3]	405
C-O	methyl radical, [CH3] + CC(=O)Oc1cc(C([O])=O)no1	376
C-O	COC(=O)c1cc([O])on1 + acetyl radical, C[C]=O	274

## C=COC(C=CC1CCC1)c1ccc(C)cc1

bond	radicals formed	bond dissociation enthalpy (kJ/mol)
C-H	C=COC(C=CC1CCC1)c1[c]cc(C)cc1 + hydrogen atom, [H]	472
C-H	C=COC(C=CC1CCC1)c1c[c]c(C)cc1 + hydrogen atom, [H]	470
C-H	[CH]=COC(C=CC1CCC1)c1ccc(C)cc1 + hydrogen atom, [H]	468
C-H	C=COC([C]=CC1CCC1)c1ccc(C)cc1 + hydrogen atom, [H]	460
C-H	C=COC(C=[C]C1CCC1)c1ccc(C)cc1 + hydrogen atom, [H]	453
C-H	C=[C]OC(C=CC1CCC1)c1ccc(C)cc1 + hydrogen atom, [H]	452
C-C	C=COC(C=CC1CCC1)c1cc[c]cc1 + methyl radical, [CH3]	429
C-C	[CH]=CC(OC=C)c1ccc(C)cc1 + [CH]1CCC1	427
C-H	C=COC(C=CC1[CH]CC1)c1ccc(C)cc1 + hydrogen atom, [H]	421
C-O	vinyl radical, [CH]=C + Cc1ccc(C([O])C=CC2CCC2)cc1	420
C-H	C=COC(C=CC1C[CH]C1)c1ccc(C)cc1 + hydrogen atom, [H]	419
C-H	[CH2]c1ccc(C(C=CC2CCC2)OC=C)cc1 + hydrogen atom, [H]	375
C-C	C=CO[CH]c1ccc(C)cc1 + [CH]=CC1CCC1	363
C-C	C=CO[CH]C=CC1CCC1 + Cc1cc[c]cc1	360
C-H	C=COC(C=C[C]1CCC1)c1ccc(C)cc1 + hydrogen atom, [H]	351
C-H	C=CO[C](C=CC1CCC1)c1ccc(C)cc1 + hydrogen atom, [H]	330
C-O	C=C[O] + Cc1ccc([CH]C=CC2CCC2)cc1	192

## C#CN=CC=CCC

bond	radicals formed	bond dissociation enthalpy (kJ/mol)
C-H	[C]#CN=CC=CCC + hydrogen atom, [H]	509
C-N	[C]#C + CCC=CC=[N]	464
C-C	[CH]=NC#C + [CH]=CCC	461
C-H	C#CN=CC=[C]CC + hydrogen atom, [H]	455
C-C	[CH]=CC=NC#C + ethyl radical, [CH2]C	429
C-H	C#CN=CC=CC[CH2] + hydrogen atom, [H]	427
C-H	C#CN=C[C]=CCC + hydrogen atom, [H]	427
C-H	C#CN=[C]C=CCC + hydrogen atom, [H]	421
C-H	C#CN=CC=C[CH]C + hydrogen atom, [H]	329
C-C	C#CN=CC=C[CH2] + methyl radical, [CH3]	289

## OCc1cc2cccc(C3CC3)c2[nH]1

bond	radicals formed	bond dissociation enthalpy (kJ/mol)
C-H	OCc1[c]c2cccc(C3CC3)c2[nH]1 + hydrogen atom, [H]	501
C-C	OCc1cc2ccc[c]c2[nH]1 + [CH]1CC1	477
C-H	OCc1cc2cc[c]c(C3CC3)c2[nH]1 + hydrogen atom, [H]	474
C-H	OCc1cc2[c]ccc(C3CC3)c2[nH]1 + hydrogen atom, [H]	473
C-H	OCc1cc2c[c]cc(C3CC3)c2[nH]1 + hydrogen atom, [H]	472
C-H	OCc1cc2cccc(C3[CH]C3)c2[nH]1 + hydrogen atom, [H]	456
C-C	[CH2]O + [c]1cc2cccc(C3CC3)c2[nH]1	451
O-H	[O]Cc1cc2cccc(C3CC3)c2[nH]1 + hydrogen atom, [H]	441
C-H	OCc1cc2cccc([C]3CC3)c2[nH]1 + hydrogen atom, [H]	402
N-H	OCC1=Cc2cccc(C3CC3)c2[N]1 + hydrogen atom, [H]	383
C-H	O[CH]c1cc2cccc(C3CC3)c2[nH]1 + hydrogen atom, [H]	346
C-O	hydroxyl radical, [OH] + [CH2]c1cc2cccc(C3CC3)c2[nH]1	331